Bonds broken and formed, calculated (gas phase, 298.15 K, bond dissociation enthalpies in kcal/mol, ±0.4 kcal/mol)

ClCC=NCCl + hydrogen bromide (Br) → ClCBr + N=CCCl: ΔH 4.6 kcal/mol
  broken: C-N in ClCC=NCCl 73.5, Br-H in hydrogen bromide (Br) 87.2
  formed: C-Br in ClCBr 64.6, N-H in N=CCCl 91.5

ClCN=CBr + chloromethane (CCl) → bromomethane (CBr) + ClC=NCCl: ΔH -1.1 kcal/mol
  broken: Br-C in ClCN=CBr 72.4, C-Cl in chloromethane (CCl) 83.6
  formed: Br-C in bromomethane (CBr) 70.2, C-Cl in ClC=NCCl 86.9